Electron affinities of radicals (computed, gas phase, 298.15 K, ±0.5 kcal/mol)

radical: anion; electron affinity (kcal/mol)
C=C[CH]C(=O)CCC(=O)COC: C=C[CH-]C(=O)CCC(=O)COC; 51.2
C=CCC(=O)[CH]CC(=O)COC: C=CCC(=O)[CH-]CC(=O)COC; 56.8
C=CCC(=O)C[CH]C(=O)COC: C=CCC(=O)C[CH-]C(=O)COC; 55.3
C=CCC(=O)CCC(=O)[CH]OC: C=CCC(=O)CCC(=O)[CH-]OC; 43.3